Acidities of CCC(N)C(=O)OCN, computed (isolated molecules, 298.15 K, machine-learned potential, ±2 kJ/mol)

ion formed: atom; deprotonation enthalpy (kJ/mol)
CC[C-](N)C(=O)OCN: C; 1556.6
CCC([NH-])C(=O)OCN: N; 1618.8